Calculated enthalpies of homolysis (gas phase, 298.15 K, some bonds left out, from a machine-learned potential, ±2 kJ/mol)

**CC(=O)COCC(=O)O**

| bond | radicals formed | enthalpy of homolysis (kJ/mol) |
| --- | --- | --- |
| C-O | CC(=O)C[O] + [CH2]C(=O)O | 328.8 |
| C-O | [CH2]C(C)=O + [O]CC(=O)O | 333.3 |
| C-C | C[C]=O + [CH2]OCC(=O)O | 335.4 |
| C-C | [CH3] + O=[C]COCC(=O)O | 354.0 |
| C-H | CC(=O)[CH]OCC(=O)O + [H] | 359.9 |
| C-H | CC(=O)CO[CH]C(=O)O + [H] | 362.7 |
| C-C | [CH2]OCC(C)=O + O=[C]O | 366.3 |
| C-H | [CH2]C(=O)COCC(=O)O + [H] | 401.4 |
| C-O | CC(=O)COC[C]=O + [OH] | 455.1 |
| O-H | CC(=O)COCC([O])=O + [H] | 464.7 |

**COCCC(C)Cc1ccccc1**

| bond | radicals formed | enthalpy of homolysis (kJ/mol) |
| --- | --- | --- |
| C-C | C[CH]CCOC + [CH2]c1ccccc1 | 319.2 |
| C-O | [CH3] + CC(CC[O])Cc1ccccc1 | 350.8 |
| C-O | C[O] + [CH2]CC(C)Cc1ccccc1 | 358.4 |
| C-C | [CH2]OC + [CH2]C(C)Cc1ccccc1 | 362.1 |
| C-H | COCCC(C)[CH]c1ccccc1 + [H] | 368.6 |
| C-C | COCC[CH]Cc1ccccc1 + [CH3] | 372.6 |
| C-C | [CH2]COC + C[CH]Cc1ccccc1 | 372.8 |
| C-H | CO[CH]CC(C)Cc1ccccc1 + [H] | 394.9 |
| C-H | [CH2]OCCC(C)Cc1ccccc1 + [H] | 402.3 |
| C-H | COCC[C](C)Cc1ccccc1 + [H] | 404.3 |
| C-H | COC[CH]C(C)Cc1ccccc1 + [H] | 414.2 |
| C-H | [CH2]C(CCOC)Cc1ccccc1 + [H] | 425.8 |
| C-C | [CH2]C(C)CCOC + [c]1ccccc1 | 431.9 |
| C-H | COCCC(C)Cc1c[c]ccc1 + [H] | 470.2 |
| C-H | COCCC(C)Cc1[c]cccc1 + [H] | 470.6 |
| C-H | COCCC(C)Cc1cc[c]cc1 + [H] | 472.1 |

**CCOc1ccc(B(O)O)c(C(NN)C2CC2)c1N**

| bond | radicals formed | enthalpy of homolysis (kJ/mol) |
| --- | --- | --- |
| C-O | [CH2]C + NNC(c1c(B(O)O)ccc([O])c1N)C1CC1 | 234.4 |
| C-N | CCOc1ccc(B(O)O)c([CH]C2CC2)c1N + [NH]N | 256.1 |
| N-N | CCOc1ccc(B(O)O)c(C([NH])C2CC2)c1N + [NH2] | 289.9 |
| N-H | CCOc1ccc(B(O)O)c(C([N]N)C2CC2)c1N + [H] | 345.5 |
| N-H | CCOc1ccc(B(O)O)c(C(N[NH])C2CC2)c1N + [H] | 351.4 |
| C-C | CCOc1ccc(B(O)O)c([CH]NN)c1N + [CH]1CC1 | 359.7 |
| C-C | [CH3] + [CH2]Oc1ccc(B(O)O)c(C(NN)C2CC2)c1N | 367.3 |
| C-H | CCOc1ccc(B(O)O)c([C](NN)C2CC2)c1N + [H] | 380.3 |
| N-H | CCOc1ccc(B(O)O)c(C(NN)C2CC2)c1[NH] + [H] | 382.6 |
| C-C | CCOc1ccc(B(O)O)[c]c1N + NN[CH]C1CC1 | 402.3 |
| C-H | C[CH]Oc1ccc(B(O)O)c(C(NN)C2CC2)c1N + [H] | 404.7 |
| C-O | CC[O] + NNC(c1c(N)[c]ccc1B(O)O)C1CC1 | 426.0 |
| C-H | [CH2]COc1ccc(B(O)O)c(C(NN)C2CC2)c1N + [H] | 426.5 |
| C-N | CCOc1[c]c(C(NN)C2CC2)c(B(O)O)cc1 + [NH2] | 443.9 |
| C-H | CCOc1ccc(B(O)O)c(C(NN)[C]2CC2)c1N + [H] | 448.5 |
| C-H | CCOc1ccc(B(O)O)c(C(NN)C2[CH]C2)c1N + [H] | 456.2 |
| C-H | CCOc1[c]cc(B(O)O)c(C(NN)C2CC2)c1N + [H] | 466.3 |
| C-H | CCOc1c[c]c(B(O)O)c(C(NN)C2CC2)c1N + [H] | 472.2 |
| C-B | CCOc1cc[c]c(C(NN)C2CC2)c1N + O[B]O | 490.4 |
| B-O | CCOc1ccc([B]O)c(C(NN)C2CC2)c1N + [OH] | 615.5 |